**Bird cut from gallium nitride, Ga12N12, heated, 1.5 ps at each temperature, calculated**

temperature (K),bonds left from before heating,pieces,outcome
300,100%,1,bends but holds
700,93%,1,bends but holds
1100,82%,2,loses a piece
1600,79%,2,loses a piece
2200,79%,2,loses a piece

Pieces at the end of 1100 K: Ga12N10 and N2 (nitrogen)


**Dumbbell cut from gold, Au38**

Root-mean-square spreads of the atoms along three axes (Å): as cut 5.9 × 1.8 × 1.7, relaxed 3.7 × 2.0 × 1.8

Energy released: 11.1 eV, error not measured


**Snowman cut from germanium, Ge46H50, heated, 1.5 ps at each temperature**

temperature (K): 300, 700, 1100, 1600, 2200
bonds left from before heating: 100%, 99%, 99%, 97%, 95%
pieces: 1, 1, 1, 1, 1
outcome: holds its shape, holds its shape, holds its shape, holds its shape, holds its shape


**Windmill cut from copper, Cu44**

Root-mean-square spreads of the atoms along three axes (Å): as cut 4.7 × 3.2 × 1.2, relaxed 2.9 × 2.2 × 1.7

Energy released: 19.9 eV, error not measured